## Tautomeric equilibria (calculated, gas phase, 298.15 K, ±3 kJ/mol)

tautomer A: tautomer B | ΔH (A to B) (kJ/mol) | ΔG (A to B) (kJ/mol)
COC(=O)c1nccc(NC(C)=O)n1: COC(=O)c1nc(=NC(C)=O)cc[nH]1 | 72 | 72
COC(=O)c1nccc(NC(C)=O)n1: C=C(O)Nc1ccnc(C(=O)OC)n1 | 85 | 89
COC(=O)c1nccc(NC(C)=O)n1: COC(=O)c1nccc(=NC(C)=O)[nH]1 | 28 | 30
COC(=O)c1nccc(NC(C)=O)n1: C=C(O)N=c1ccnc(C(=O)OC)[nH]1 | 123 | 126